**Calculated geometry and vibrations (gas phase, Å, at the energy minimum)**

CC(=O)C/C=C(\C)[SiH3], C6H12OSi:

Vibrational wavenumbers, cm⁻¹: 40, 47, 74, 98, 129, 132, 204, 252, 278, 377, 398, 430, 536, 600, 661, 672, 682, 799, 898, 909, 940, 945, 952, 974, 1019, 1040, 1058, 1082, 1148, 1200, 1269, 1292, 1376, 1393, 1416, 1469, 1479, 1486, 1493, 1504, 1666, 1777, 2238, 2242, 2261, 3029, 3042, 3070, 3086, 3114, 3121, 3129, 3143, 3165
Zero-point energy: 424 kJ/mol
Entropy at 298.15 K (vibrations below 60 cm^-1 counted as 60): 435.9 J/(mol K)
Rotational constants (GHz): 3.091, 0.795, 0.735

20
CC(=O)C/C=C(\C)[SiH3] C6H12OSi
C -2.24 0.76 -0.97
C -1.85 -0.67 -1.23
O -2.16 -1.26 -2.24
C -1.02 -1.35 -0.15
C 0.42 -0.91 -0.29
C 1.08 -0.03 0.49
C 0.48 0.67 1.68
Si 2.85 0.35 0.07
H -2.68 1.19 -1.86
H -1.37 1.34 -0.65
H -2.97 0.79 -0.15
H -1.41 -1.09 0.83
H -1.09 -2.42 -0.30
H 0.93 -1.35 -1.13
H -0.55 0.38 1.88
H 0.50 1.75 1.54
H 1.07 0.46 2.58
H 3.73 0.02 1.21
H 3.01 1.80 -0.20
H 3.26 -0.42 -1.12

CC(=O)N/C(C)=C/C#N, C6H8N2O:

Vibrational wavenumbers, cm⁻¹: 31, 73, 84, 132, 146, 195, 217, 329, 371, 437, 502, 514, 531, 571, 622, 696, 859, 864, 941, 999, 1059, 1065, 1070, 1074, 1250, 1277, 1342, 1405, 1430, 1478, 1491, 1496, 1496, 1556, 1696, 1779, 2269, 3039, 3054, 3102, 3128, 3163, 3174, 3255, 3638
Zero-point energy: 352 kJ/mol
Entropy at 298.15 K (vibrations below 60 cm^-1 counted as 60): 414.6 J/(mol K)
Rotational constants (GHz): 3.807, 0.876, 0.719

17
CC(=O)N/C(C)=C/C#N C6H8N2O
C -2.73 0.35 -0.99
C -1.67 0.08 0.04
O -1.92 -0.21 1.19
N -0.38 0.16 -0.45
C 0.82 -0.08 0.22
C 2.02 0.10 -0.66
C 0.89 -0.43 1.52
C 2.15 -0.65 2.14
N 3.17 -0.83 2.65
H -2.92 -0.57 -1.56
H -3.65 0.63 -0.48
H -2.44 1.13 -1.68
H -0.29 0.41 -1.42
H 2.05 1.12 -1.05
H 2.93 -0.08 -0.11
H 1.97 -0.59 -1.50
H 0.00 -0.54 2.12

CC(=O)N/C(C)=C/[N+](=O)[O-], C5H8N2O3:

Vibrational wavenumbers, cm⁻¹: 24, 33, 72, 94, 150, 170, 223, 274, 305, 383, 434, 526, 540, 564, 617, 661, 746, 792, 860, 880, 958, 996, 1054, 1061, 1061, 1064, 1242, 1272, 1330, 1390, 1406, 1430, 1475, 1478, 1496, 1498, 1543, 1567, 1694, 1783, 3054, 3056, 3128, 3134, 3161, 3175, 3309, 3645
Zero-point energy: 364 kJ/mol
Entropy at 298.15 K (vibrations below 60 cm^-1 counted as 60): 431.8 J/(mol K)
Rotational constants (GHz): 2.759, 0.742, 0.591

18
CC(=O)N/C(C)=C/[N+](=O)[O-] C5H8N2O3
C -1.26 2.79 0.23
C -0.89 1.39 0.65
O -1.28 0.90 1.68
N -0.09 0.73 -0.26
C 0.38 -0.58 -0.22
C 1.16 -0.96 -1.45
C 0.13 -1.38 0.84
N 0.59 -2.74 0.91
O 0.50 -3.27 2.00
O 1.03 -3.29 -0.10
H -0.43 3.30 -0.27
H -1.56 3.35 1.10
H -2.10 2.75 -0.47
H 0.17 1.25 -1.08
H 0.59 -1.65 -2.07
H 2.09 -1.45 -1.19
H 1.38 -0.07 -2.03
H -0.40 -1.07 1.72

CC(=O)N/C(C)=C\[N+](=O)[O-], C5H8N2O3:

Vibrational wavenumbers, cm⁻¹: 43, 58, 79, 143, 147, 186, 261, 276, 344, 358, 433, 541, 558, 603, 690, 735, 770, 800, 812, 867, 996, 1002, 1033, 1061, 1066, 1079, 1226, 1256, 1358, 1406, 1418, 1448, 1467, 1478, 1479, 1494, 1495, 1585, 1679, 1788, 3056, 3068, 3130, 3146, 3160, 3176, 3279, 3495
Zero-point energy: 365 kJ/mol
Entropy at 298.15 K (vibrations below 60 cm^-1 counted as 60): 424.0 J/(mol K)
Rotational constants (GHz): 2.510, 0.806, 0.615

18
CC(=O)N/C(C)=C\[N+](=O)[O-] C5H8N2O3
C 2.16 1.76 0.44
C 0.82 1.20 0.84
O 0.23 1.53 1.84
N 0.36 0.24 -0.05
C -0.79 -0.50 0.04
C -1.71 -0.34 1.21
C -1.13 -1.41 -0.91
N -0.38 -1.69 -2.09
O -0.83 -2.55 -2.84
O 0.68 -1.09 -2.31
H 2.24 1.90 -0.64
H 2.94 1.07 0.75
H 2.31 2.71 0.95
H 0.91 0.05 -0.88
H -2.07 0.68 1.27
H -2.55 -1.02 1.10
H -1.18 -0.54 2.13
H -2.03 -2.00 -0.85

CC(=O)N/C(C)=C/[Si](C)(C)C, C8H17NOSi:

Vibrational wavenumbers, cm⁻¹: 17, 31, 50, 76, 92, 129, 144, 155, 171, 174, 191, 202, 226, 246, 281, 304, 320, 372, 500, 501, 568, 625, 627, 661, 678, 699, 703, 732, 768, 792, 823, 851, 864, 864, 883, 986, 1025, 1057, 1060, 1065, 1207, 1265, 1288, 1289, 1296, 1364, 1401, 1435, 1456, 1460, 1461, 1467, 1470, 1476, 1478, 1481, 1482, 1497, 1533, 1667, 1769, 3026, 3027, 3027, 3052, 3066, 3081, 3107, 3108, 3108, 3111, 3115, 3116, 3126, 3135, 3161, 3171, 3622
Zero-point energy: 622 kJ/mol
Entropy at 298.15 K (vibrations below 60 cm^-1 counted as 60): 528.8 J/(mol K)
Rotational constants (GHz): 1.979, 0.400, 0.373

28
CC(=O)N/C(C)=C/[Si](C)(C)C C8H17NOSi
C -3.23 -3.20 -0.88
C -1.86 -2.85 -0.35
O -1.13 -3.68 0.15
N -1.55 -1.52 -0.48
C -0.41 -0.81 -0.06
C 0.69 -1.60 0.58
C -0.36 0.52 -0.27
Si 1.00 1.71 0.15
C 2.58 1.30 -0.75
C 0.41 3.40 -0.40
C 1.33 1.77 1.99
H -3.97 -2.98 -0.11
H -3.48 -2.65 -1.78
H -3.26 -4.27 -1.08
H -2.26 -0.95 -0.92
H 1.51 -0.93 0.84
H 1.05 -2.38 -0.09
H 0.34 -2.10 1.48
H -1.24 0.96 -0.75
H 2.99 0.33 -0.46
H 2.41 1.27 -1.83
H 3.35 2.05 -0.56
H -0.51 3.68 0.11
H 1.16 4.16 -0.19
H 0.21 3.41 -1.48
H 2.08 2.53 2.22
H 1.70 0.82 2.38
H 0.42 2.02 2.54

CC(=O)N/C(C)=C/c1ccco1, C9H11NO2:

Vibrational wavenumbers, cm⁻¹: 30, 47, 59, 74, 112, 122, 159, 210, 295, 339, 362, 394, 494, 518, 521, 604, 620, 654, 684, 736, 782, 809, 876, 891, 903, 917, 940, 956, 1022, 1034, 1055, 1066, 1069, 1104, 1183, 1203, 1262, 1280, 1310, 1364, 1405, 1422, 1430, 1477, 1490, 1498, 1504, 1532, 1566, 1609, 1725, 1757, 3027, 3054, 3081, 3129, 3164, 3206, 3229, 3259, 3269, 3292, 3644
Zero-point energy: 489 kJ/mol
Entropy at 298.15 K (vibrations below 60 cm^-1 counted as 60): 464.6 J/(mol K)
Rotational constants (GHz): 2.460, 0.450, 0.382

23
CC(=O)N/C(C)=C/c1ccco1 C9H11NO2
C 1.07 -3.61 -1.70
C 0.34 -2.34 -1.33
O -0.80 -2.12 -1.70
N 1.06 -1.50 -0.52
C 0.67 -0.28 0.08
C 1.78 0.27 0.92
C -0.54 0.27 -0.12
C -1.08 1.49 0.42
C -2.30 2.06 0.19
C -2.36 3.25 0.97
C -1.18 3.32 1.63
O -0.38 2.26 1.31
H 0.76 -3.91 -2.70
H 2.15 -3.50 -1.68
H 0.79 -4.39 -1.00
H 1.99 -1.80 -0.30
H 1.53 1.23 1.35
H 2.69 0.38 0.32
H 2.01 -0.42 1.74
H -1.22 -0.26 -0.78
H -3.05 1.66 -0.47
H -3.17 3.95 1.04
H -0.76 4.02 2.33